Reaction enthalpies from bond strengths (calculated, isolated molecules, 298.15 K, bond dissociation enthalpies in kJ/mol, from a machine-learned potential, ±2 kJ/mol)

ClCNc1ccccc1 + OO -> ONc1ccccc1 + OCCl: ΔH -82.5 kJ/mol
  broken: N-C in ClCNc1ccccc1 312.6, O-O in OO 209.5
  formed: N-O in ONc1ccccc1 208.9, C-O in OCCl 395.7

FC(F)(F)c1ncccc1Cc1ccccc1 + N -> NCc1cccnc1C(F)(F)F + c1ccccc1: ΔH 50.9 kJ/mol
  broken: C-C in FC(F)(F)c1ncccc1Cc1ccccc1 382.1, N-H in N 448.6
  formed: C-N in NCc1cccnc1C(F)(F)F 308.8, C-H in c1ccccc1 471.0

COC(=O)CCCCC(=O)O + OO -> O=C(O)CCCCO + COC(=O)O: ΔH -267.6 kJ/mol
  broken: C-C in COC(=O)CCCCC(=O)O 392.9, O-O in OO 209.5
  formed: C-O in O=C(O)CCCCO 401.7, C-O in COC(=O)O 468.3

NCc1cccc(C(=O)CF)c1 + F -> FCF + NCc1cccc(C=O)c1: ΔH 31.3 kJ/mol
  broken: C-C in NCc1cccc(C(=O)CF)c1 341.6, F-H in F 570.3
  formed: C-F in FCF 500.5, C-H in NCc1cccc(C=O)c1 380.1